## Computed proton affinities (gas phase, 298.15 K, from a machine-learned potential, ±0.03 eV)

### CP(CNC(CNc1cccnc1)c1ncc[nH]1)C1CCCS1

| ion formed | atom | proton affinity (eV) |
| --- | --- | --- |
| CP(CNC(CNc1cccnc1)c1[nH]cc[nH+]1)C1CCCS1 | N | 10.323 |
| CP(CNC(CNc1ccc[nH+]c1)c1ncc[nH]1)C1CCCS1 | N | 10.317 |
| CP(CNC(C[NH2+]c1cccnc1)c1ncc[nH]1)C1CCCS1 | N | 10.088 |
| CP(C[NH2+]C(CNc1cccnc1)c1ncc[nH]1)C1CCCS1 | N | 10.049 |
| C[PH+](CNC(CNc1cccnc1)c1ncc[nH]1)C1CCCS1 | P | 10.018 |

### CC(=O)Nc1ccc(S(C)(=O)=O)cn1

| ion formed | atom | proton affinity (eV) |
| --- | --- | --- |
| CC(=O)Nc1ccc(S(C)(=O)=O)c[nH+]1 | N | 9.603 |
| CC(=[OH+])Nc1ccc(S(C)(=O)=O)cn1 | O | 9.351 |
| CC(=O)Nc1ccc(S(C)(=O)=[OH+])cn1 | O | 8.579 |